## Electron affinities of radicals (calculated, isolated molecules, 298.15 K, machine-learned potential, ±0.5 kcal/mol)

radical	anion	electron affinity (kcal/mol)
[C]#CCC=CC=NC(C)(C)C	[C-]#CCC=CC=NC(C)(C)C	71.4
[C]#CCC=CC=NC1CC1	[C-]#CCC=CC=NC1CC1	71.5
[C]#CCC=CC=NCc1ccccc1	[C-]#CCC=CC=NCc1ccccc1	75.3
[C]#CCN=CC=Cc1ccc(F)cc1	[C-]#CCN=CC=Cc1ccc(F)cc1	78.2
[C]#CN=CC=C	[C-]#CN=CC=C	63.7
[C]#CN=CC=CCOC	[C-]#CN=CC=CCOC	64.7
C=C(C)C=CC=NC([O])=O	C=C(C)C=CC=NC(=O)[O-]	83.9